Calculated positions (Å) and forces (eV/Å, ±0.009), a distorted molecule. Atoms in the order of the SMILES, hydrogens last

C=C(CO/C=C\c1ccncc1)SC

Energy above the relaxed shape: 2.313 eV

27
positions, forces
C 3.510 -0.075 -2.174 -1.715 0.653 2.201
C 2.625 0.370 -1.290 -0.677 0.816 1.797
C 1.341 1.143 -1.711 0.105 -3.726 -1.704
O 0.156 0.679 -1.076 -0.922 -2.667 0.283
C -0.152 -0.756 -1.281 4.474 4.340 -3.138
C -1.067 -1.426 -0.681 -1.265 -1.357 0.706
C -1.888 -0.944 0.410 -1.417 -7.396 -0.481
C -2.674 -2.004 1.097 2.405 2.702 -2.296
C -3.474 -1.654 2.085 -0.625 1.072 1.385
N -3.609 -0.409 2.594 1.422 3.024 -0.421
C -2.850 0.607 2.031 -0.218 -7.514 -2.944
C -2.017 0.253 0.835 -0.868 7.608 3.679
S 2.921 0.139 0.551 -1.202 1.935 -1.801
C 2.137 1.795 1.148 0.506 -3.950 2.065
H 3.225 -0.061 -3.138 -0.576 0.173 -3.329
H 4.353 -0.569 -1.891 2.292 -1.131 0.699
H 1.366 2.133 -1.454 0.371 2.500 0.610
H 1.206 1.062 -2.851 0.429 0.082 1.446
H 0.525 -1.114 -2.111 -1.044 -0.017 1.114
H -1.139 -2.457 -1.056 -0.263 0.448 0.534
H -2.551 -2.985 0.781 0.055 -1.621 -0.455
H -4.005 -2.391 2.606 -0.915 -0.901 0.631
H -2.891 1.526 2.430 -0.226 3.083 1.269
H -1.452 1.086 0.385 -0.397 -0.571 0.209
H 1.089 1.789 0.969 -0.678 -0.083 -0.139
H 2.367 1.684 2.234 -0.429 0.433 -0.755
H 2.626 2.601 0.763 1.377 2.065 -1.167